# Computed enthalpies of isomers (isolated molecules, 298.15 K)

## C13H11N (±0.01 eV)

isomer: relative enthalpy (eV)
- C(=C\c1ccncc1)/c1ccccc1: 0.000
- C(=C/c1ccncc1)/c1ccccc1: 0.134

## C18H24N2O2 (±0.014 eV)

- O=C[C@H]1CC[C@H]2[C@@H](CCC[C@@H]2NC(=O)Nc2ccccc2)C1: 0.000
- O=C[C@H]1CC[C@H]2[C@@H](CCC[C@H]2NC(=O)Nc2ccccc2)C1: 0.024
- O=C[C@H]1CC[C@@H]2[C@H](CCC[C@H]2NC(=O)Nc2ccccc2)C1: 0.046
- O=C[C@H]1CC[C@H]2[C@H](CCC[C@@H]2NC(=O)Nc2ccccc2)C1: 0.360

## C6H7FO (±0.008 eV)

- C#C/C=C(\O)CCF: 0.000
- C#C/C=C(/O)CCF: 0.087

## C12H25P (±0.01 eV)

- CP(C)[C@H]1CCC[C@@H](C(C)(C)C)C1: 0.000
- CP(C)[C@H]1CCC[C@H](C(C)(C)C)C1: 0.052

## C5H12N2O3 (±0.02 eV)

- O=C(NCCO)NCCO: 0.000
- CN(C)CNC(=O)OCO: 0.191
- CN(C)COC(=O)NCO: 0.217
- COCOC(=O)NCCN: 0.381
- COCNC(=O)OCCN: 0.394

## C6H13NO2S (±0.009 eV)

- CC(C)[N@]1C[C@H]1S(C)(=O)=O: 0.000
- CC(C)[N@]1C[C@@H]1S(C)(=O)=O: 0.179

## C22H35NS (±0.015 eV)

- C#C[C@]12CCCC[C@]1(SC1CCCCCC1)CC[C@H]1CCCN[C@@H]12: 0.000
- C#C[C@]12CCCC[C@]1(SC1CCCCCC1)CC[C@H]1CCCN[C@H]12: 0.213
- C#C[C@]12CCCC[C@]1(SC1CCCCCC1)CC[C@@H]1CCCN[C@H]12: 0.215
- C#C[C@]12CCCC[C@@]1(SC1CCCCCC1)CC[C@H]1CCCN[C@H]12: 0.495

## C8H8N2O (±0.02 eV)

- Cc1nc2ccc(O)cc2[nH]1: 0.000
- NC(=O)/C=C/c1ccncc1: 0.562
- C=Cc1cncc(C(N)=O)c1: 0.607
- NCC(=C=O)c1ccncc1: 1.621
- O=Cc1cnc(C2CC2)nc1: 1.676
- NCC#Cc1cccc(O)n1: 2.082
- [N-]=[N+]=CCOc1ccccc1: 2.733
- CC(=O)[C@H]1Cc2nnccc21: 2.830